Calculated isomers (gas phase, 298.15 K)

C9H8ClNO4 (±0.03 eV):

isomer	relative enthalpy (eV)
COc1c(CCl)ccc(C=O)c1[N+](=O)[O-]	4.719
O=C(CCl)OCc1ccc([N+](=O)[O-])cc1	3.625
O=C(Cc1ccc(Cl)cc1)OC[N+](=O)[O-]	3.516
O=C(O)[C@@H](Cl)Cc1ccc([N+](=O)[O-])cc1	3.089
COC(=O)N(C(=O)O)c1ccc(Cl)cc1	0.000

C9H10ClNO (±0.02 eV):

isomer	relative enthalpy (eV)
O/N=C(/CCl)Cc1ccccc1	1.129
CC/C(=N\O)c1ccc(Cl)cc1	1.039
NC[C@@H]1O[C@H]1c1ccc(Cl)cc1	0.814
N=C(CCl)COc1ccccc1	0.444
COc1ccc(C(=N)CCl)cc1	0.366
N=C(CCO)c1ccc(Cl)cc1	0.000

C14H22 (±0.01 eV):

isomer	relative enthalpy (eV)
CC(C)(C)[C@H]1C=C[C@H](C2CCC2)C=C1	0.015
CC(C)(C)[C@H]1C=C[C@@H](C2CCC2)C=C1	0.000

C16H32N2O (±0.013 eV):

isomer	relative enthalpy (eV)
NC[C@@H]1CCCCC[C@H](CO[C@@H]2CCCCCN2)C1	0.102
NC[C@@H]1CCCCC[C@H](CO[C@H]2CCCCCN2)C1	0.086
NC[C@@H]1CCCCC[C@@H](CO[C@H]2CCCCCN2)C1	0.068
NC[C@@H]1CCCCC[C@@H](CO[C@@H]2CCCCCN2)C1	0.000

C13H17NO (±0.03 eV):

isomer	relative enthalpy (eV)
C=C(CO/C=C/CN)Cc1ccccc1	2.251
C=C[C@@H](N)OC/C=C/Cc1ccccc1	2.198
CO/C(Cc1ccccc1)=N/CC1CC1	2.048
C/N=C(/CCC(C)=O)Cc1ccccc1	0.974
CC(C)N1C[C@@H](c2ccccc2)CC1=O	0.000

C9H13FO2 (±0.01 eV):

isomer	relative enthalpy (eV)
C=CO[C@@H](/C=C\CF)CC(C)=O	0.072
C=CO[C@@H](/C=C/CF)CC(C)=O	0.000

C7H12 (±0.014 eV):

isomer	relative enthalpy (eV)
C/C=C/C=C/CC	0.608
C[C@@H]1[C@H]2CCC[C@@H]12	0.429
C[C@@H]1C=CCCC1	0.000

C10H16O4 (±0.01 eV):

isomer	relative enthalpy (eV)
COC(=O)[C@@H]1CCCC[C@@H]1OC(C)=O	0.057
COC(=O)[C@@H]1CCCC[C@H]1OC(C)=O	0.000